**Calculated electron affinities of radicals (isolated molecules, 298.15 K, ±1.9 kJ/mol)**

{"radical": "[NH]c1nc(C=O)co1", "anion": "[NH-]c1nc(C=O)co1", "electron_affinity_kj_per_mol": 241}